Bond lengths and angles, calculated (isolated molecules, atoms numbered as in the SMILES, hydrogens last):

CC(C)[C@H]1C[C@@H]1[C@@H]1CO1:

{"bond": "C1-C2", "length_angstrom": 1.524}
{"bond": "C2-C3", "length_angstrom": 1.524}
{"bond": "C2-C4", "length_angstrom": 1.507}
{"bond": "C4-C5", "length_angstrom": 1.502}
{"bond": "C5-C6", "length_angstrom": 1.504}
{"bond": "C6-C7", "length_angstrom": 1.489}
{"bond": "C7-C8", "length_angstrom": 1.462}
{"bond": "C8-O9", "length_angstrom": 1.432}
{"bond": "C6-C4", "length_angstrom": 1.501}
{"bond": "O9-C7", "length_angstrom": 1.429}
{"bond": "C1-H10", "length_angstrom": 1.090}
{"bond": "C1-H11", "length_angstrom": 1.091}
{"bond": "C1-H12", "length_angstrom": 1.090}
{"bond": "C2-H13", "length_angstrom": 1.096}
{"bond": "C3-H14", "length_angstrom": 1.091}
{"bond": "C3-H15", "length_angstrom": 1.090}
{"bond": "C3-H16", "length_angstrom": 1.090}
{"bond": "C4-H17", "length_angstrom": 1.085}
{"bond": "C5-H18", "length_angstrom": 1.081}
{"bond": "C5-H19", "length_angstrom": 1.080}
{"bond": "C6-H20", "length_angstrom": 1.084}
{"bond": "C7-H21", "length_angstrom": 1.085}
{"bond": "C8-H22", "length_angstrom": 1.082}
{"bond": "C8-H23", "length_angstrom": 1.083}

{"angle": "C1-C2-C3", "value_degrees": 111.1}
{"angle": "C1-C2-C4", "value_degrees": 110.7}
{"angle": "C3-C2-C4", "value_degrees": 110.8}
{"angle": "C2-C4-C5", "value_degrees": 120.3}
{"angle": "C2-C4-C6", "value_degrees": 120.0}
{"angle": "C5-C4-C6", "value_degrees": 60.1}
{"angle": "C4-C5-C6", "value_degrees": 59.9}
{"angle": "C5-C6-C7", "value_degrees": 119.7}
{"angle": "C5-C6-C4", "value_degrees": 60.0}
{"angle": "C7-C6-C4", "value_degrees": 119.4}
{"angle": "C6-C7-C8", "value_degrees": 122.1}
{"angle": "C6-C7-O9", "value_degrees": 116.0}
{"angle": "C8-C7-O9", "value_degrees": 59.4}
{"angle": "C7-C8-O9", "value_degrees": 59.2}

CC(C)[C@H]1C[C@H]1CC#N:

{"bond": "C1-C2", "length_angstrom": 1.525}
{"bond": "C2-C3", "length_angstrom": 1.525}
{"bond": "C2-C4", "length_angstrom": 1.510}
{"bond": "C4-C5", "length_angstrom": 1.504}
{"bond": "C5-C6", "length_angstrom": 1.505}
{"bond": "C6-C7", "length_angstrom": 1.511}
{"bond": "C7-C8", "length_angstrom": 1.465}
{"bond": "C8#N9", "length_angstrom": 1.156}
{"bond": "C6-C4", "length_angstrom": 1.505}
{"bond": "C1-H10", "length_angstrom": 1.089}
{"bond": "C1-H11", "length_angstrom": 1.092}
{"bond": "C1-H12", "length_angstrom": 1.090}
{"bond": "C2-H13", "length_angstrom": 1.094}
{"bond": "C3-H14", "length_angstrom": 1.090}
{"bond": "C3-H15", "length_angstrom": 1.090}
{"bond": "C3-H16", "length_angstrom": 1.092}
{"bond": "C4-H17", "length_angstrom": 1.084}
{"bond": "C5-H18", "length_angstrom": 1.083}
{"bond": "C5-H19", "length_angstrom": 1.079}
{"bond": "C6-H20", "length_angstrom": 1.081}
{"bond": "C7-H21", "length_angstrom": 1.089}
{"bond": "C7-H22", "length_angstrom": 1.091}

{"angle": "C1-C2-C3", "value_degrees": 110.8}
{"angle": "C1-C2-C4", "value_degrees": 110.9}
{"angle": "C3-C2-C4", "value_degrees": 109.8}
{"angle": "C2-C4-C5", "value_degrees": 120.6}
{"angle": "C2-C4-C6", "value_degrees": 123.5}
{"angle": "C5-C4-C6", "value_degrees": 60.0}
{"angle": "C4-C5-C6", "value_degrees": 60.0}
{"angle": "C5-C6-C7", "value_degrees": 118.9}
{"angle": "C5-C6-C4", "value_degrees": 59.9}
{"angle": "C7-C6-C4", "value_degrees": 122.4}
{"angle": "C6-C7-C8", "value_degrees": 112.2}
{"angle": "C7-C8-N9", "value_degrees": 178.9}

CC(C)[C@H]1C[C@@H]1CC(=O)O:

{"bond": "C1-C2", "length_angstrom": 1.524}
{"bond": "C2-C3", "length_angstrom": 1.524}
{"bond": "C2-C4", "length_angstrom": 1.508}
{"bond": "C4-C5", "length_angstrom": 1.504}
{"bond": "C5-C6", "length_angstrom": 1.506}
{"bond": "C6-C7", "length_angstrom": 1.500}
{"bond": "C7-C8", "length_angstrom": 1.505}
{"bond": "C8=O9", "length_angstrom": 1.203}
{"bond": "C8-O10", "length_angstrom": 1.351}
{"bond": "C6-C4", "length_angstrom": 1.498}
{"bond": "C1-H11", "length_angstrom": 1.092}
{"bond": "C1-H12", "length_angstrom": 1.090}
{"bond": "C1-H13", "length_angstrom": 1.089}
{"bond": "C2-H14", "length_angstrom": 1.095}
{"bond": "C3-H15", "length_angstrom": 1.092}
{"bond": "C3-H16", "length_angstrom": 1.090}
{"bond": "C3-H17", "length_angstrom": 1.090}
{"bond": "C4-H18", "length_angstrom": 1.086}
{"bond": "C5-H19", "length_angstrom": 1.081}
{"bond": "C5-H20", "length_angstrom": 1.080}
{"bond": "C6-H21", "length_angstrom": 1.082}
{"bond": "C7-H22", "length_angstrom": 1.091}
{"bond": "C7-H23", "length_angstrom": 1.093}
{"bond": "O10-H24", "length_angstrom": 0.965}

{"angle": "C1-C2-C3", "value_degrees": 111.3}
{"angle": "C1-C2-C4", "value_degrees": 110.5}
{"angle": "C3-C2-C4", "value_degrees": 110.8}
{"angle": "C2-C4-C5", "value_degrees": 120.2}
{"angle": "C2-C4-C6", "value_degrees": 120.0}
{"angle": "C5-C4-C6", "value_degrees": 60.2}
{"angle": "C4-C5-C6", "value_degrees": 59.7}
{"angle": "C5-C6-C7", "value_degrees": 119.2}
{"angle": "C5-C6-C4", "value_degrees": 60.1}
{"angle": "C7-C6-C4", "value_degrees": 119.9}
{"angle": "C6-C7-C8", "value_degrees": 112.6}
{"angle": "C7-C8-O9", "value_degrees": 126.2}
{"angle": "C7-C8-O10", "value_degrees": 111.4}
{"angle": "O9-C8-O10", "value_degrees": 122.4}

CC(C)[C@H]1C[C@@H]1CCO:

{"bond": "C1-C2", "length_angstrom": 1.525}
{"bond": "C2-C3", "length_angstrom": 1.524}
{"bond": "C2-C4", "length_angstrom": 1.509}
{"bond": "C4-C5", "length_angstrom": 1.501}
{"bond": "C5-C6", "length_angstrom": 1.505}
{"bond": "C6-C7", "length_angstrom": 1.506}
{"bond": "C7-C8", "length_angstrom": 1.519}
{"bond": "C8-O9", "length_angstrom": 1.419}
{"bond": "C6-C4", "length_angstrom": 1.506}
{"bond": "C1-H10", "length_angstrom": 1.091}
{"bond": "C1-H11", "length_angstrom": 1.093}
{"bond": "C1-H12", "length_angstrom": 1.090}
{"bond": "C2-H13", "length_angstrom": 1.095}
{"bond": "C3-H14", "length_angstrom": 1.090}
{"bond": "C3-H15", "length_angstrom": 1.092}
{"bond": "C3-H16", "length_angstrom": 1.090}
{"bond": "C4-H17", "length_angstrom": 1.085}
{"bond": "C5-H18", "length_angstrom": 1.081}
{"bond": "C5-H19", "length_angstrom": 1.080}
{"bond": "C6-H20", "length_angstrom": 1.085}
{"bond": "C7-H21", "length_angstrom": 1.093}
{"bond": "C7-H22", "length_angstrom": 1.093}
{"bond": "C8-H23", "length_angstrom": 1.088}
{"bond": "C8-H24", "length_angstrom": 1.096}
{"bond": "O9-H25", "length_angstrom": 0.960}

{"angle": "C1-C2-C3", "value_degrees": 111.0}
{"angle": "C1-C2-C4", "value_degrees": 111.1}
{"angle": "C3-C2-C4", "value_degrees": 110.5}
{"angle": "C2-C4-C5", "value_degrees": 119.4}
{"angle": "C2-C4-C6", "value_degrees": 120.5}
{"angle": "C5-C4-C6", "value_degrees": 60.1}
{"angle": "C4-C5-C6", "value_degrees": 60.1}
{"angle": "C5-C6-C7", "value_degrees": 119.6}
{"angle": "C5-C6-C4", "value_degrees": 59.8}
{"angle": "C7-C6-C4", "value_degrees": 120.8}
{"angle": "C6-C7-C8", "value_degrees": 112.8}
{"angle": "C7-C8-O9", "value_degrees": 112.8}

CC(C)[C@H]1C[C@H]1Cl:

{"bond": "C1-C2", "length_angstrom": 1.524}
{"bond": "C2-C3", "length_angstrom": 1.524}
{"bond": "C2-C4", "length_angstrom": 1.508}
{"bond": "C4-C5", "length_angstrom": 1.508}
{"bond": "C5-C6", "length_angstrom": 1.496}
{"bond": "C6-Cl7", "length_angstrom": 1.757}
{"bond": "C6-C4", "length_angstrom": 1.498}
{"bond": "C1-H8", "length_angstrom": 1.090}
{"bond": "C1-H9", "length_angstrom": 1.092}
{"bond": "C1-H10", "length_angstrom": 1.090}
{"bond": "C2-H11", "length_angstrom": 1.092}
{"bond": "C3-H12", "length_angstrom": 1.090}
{"bond": "C3-H13", "length_angstrom": 1.089}
{"bond": "C3-H14", "length_angstrom": 1.092}
{"bond": "C4-H15", "length_angstrom": 1.085}
{"bond": "C5-H16", "length_angstrom": 1.081}
{"bond": "C5-H17", "length_angstrom": 1.080}
{"bond": "C6-H18", "length_angstrom": 1.078}

{"angle": "C1-C2-C3", "value_degrees": 111.3}
{"angle": "C1-C2-C4", "value_degrees": 110.1}
{"angle": "C3-C2-C4", "value_degrees": 110.3}
{"angle": "C2-C4-C5", "value_degrees": 120.3}
{"angle": "C2-C4-C6", "value_degrees": 122.1}
{"angle": "C5-C4-C6", "value_degrees": 59.7}
{"angle": "C4-C5-C6", "value_degrees": 59.8}
{"angle": "C5-C6-Cl7", "value_degrees": 119.4}
{"angle": "C5-C6-C4", "value_degrees": 60.5}
{"angle": "Cl7-C6-C4", "value_degrees": 120.5}

CC(C)[C@H]1C[C@@H]1N:

{"bond": "C1-C2", "length_angstrom": 1.524}
{"bond": "C2-C3", "length_angstrom": 1.524}
{"bond": "C2-C4", "length_angstrom": 1.507}
{"bond": "C4-C5", "length_angstrom": 1.504}
{"bond": "C5-C6", "length_angstrom": 1.503}
{"bond": "C6-N7", "length_angstrom": 1.439}
{"bond": "C6-C4", "length_angstrom": 1.497}
{"bond": "C1-H8", "length_angstrom": 1.090}
{"bond": "C1-H9", "length_angstrom": 1.092}
{"bond": "C1-H10", "length_angstrom": 1.090}
{"bond": "C2-H11", "length_angstrom": 1.095}
{"bond": "C3-H12", "length_angstrom": 1.092}
{"bond": "C3-H13", "length_angstrom": 1.090}
{"bond": "C3-H14", "length_angstrom": 1.090}
{"bond": "C4-H15", "length_angstrom": 1.084}
{"bond": "C5-H16", "length_angstrom": 1.081}
{"bond": "C5-H17", "length_angstrom": 1.079}
{"bond": "C6-H18", "length_angstrom": 1.087}
{"bond": "N7-H19", "length_angstrom": 1.011}
{"bond": "N7-H20", "length_angstrom": 1.011}

{"angle": "C1-C2-C3", "value_degrees": 111.0}
{"angle": "C1-C2-C4", "value_degrees": 110.8}
{"angle": "C3-C2-C4", "value_degrees": 110.6}
{"angle": "C2-C4-C5", "value_degrees": 120.1}
{"angle": "C2-C4-C6", "value_degrees": 120.2}
{"angle": "C5-C4-C6", "value_degrees": 60.1}
{"angle": "C4-C5-C6", "value_degrees": 59.7}
{"angle": "C5-C6-N7", "value_degrees": 116.5}
{"angle": "C5-C6-C4", "value_degrees": 60.2}
{"angle": "N7-C6-C4", "value_degrees": 117.2}